# Calculated tautomeric equilibria (isolated molecules, 298.15 K, from a machine-learned potential, ±0.5 kcal/mol)

tautomer A: tautomer B; ΔH (A to B) (kcal/mol); ΔG (A to B) (kcal/mol)
COCNC(=O)NCC(C)(C)C: COCNC(O)=NCC(C)(C)C; 17.8; 17.3
COCNC(=O)NCC(C)(C)C: COCN=C(O)NCC(C)(C)C; 15.5; 15.6